**Bonds broken and formed, calculated (isolated molecules, 298.15 K, bond dissociation enthalpies in kJ/mol, ±1.8 kJ/mol)**

OOCCBr + methane, C -> methyl hydroperoxide, COO + bromoethane, CCBr; broken O-C in OOCCBr 282.2, C-H in methane, C 438.0; formed O-C in methyl hydroperoxide, COO 284.6, C-H in bromoethane, CCBr 416.6; ΔH 720.2 - 701.2 = 19.0 kJ/mol